Vibrations (calculated, isolated molecules, harmonic)

CP(C)c1ccc(-c2ccncc2)cc1, C13H14NP:

Frequencies (harmonic, cm-1): 24, 46, 67, 86, 130, 170, 207, 208, 248, 268, 273, 297, 356, 387, 405, 418, 456, 516, 571, 643, 657, 678, 692, 730, 737, 758, 780, 819, 827, 854, 860, 885, 885, 921, 967, 972, 982, 988, 1004, 1008, 1031, 1051, 1092, 1108, 1128, 1135, 1213, 1243, 1248, 1291, 1313, 1323, 1328, 1336, 1360, 1421, 1444, 1467, 1469, 1478, 1483, 1521, 1548, 1582, 1613, 1643, 1653, 3028, 3030, 3117, 3120, 3130, 3130, 3163, 3171, 3173, 3180, 3188, 3199, 3200, 3202
Zero-point energy: 147.7 kcal/mol
Entropy at 298.15 K (vibrations below 60 cm^-1 counted as 60): 494.6 J/(mol K)
Rotational constants (GHz): 1.930, 0.217, 0.202

CP(C)c1ccc(C2CCC2)cc1, C12H17P:

Frequencies (harmonic, cm-1): 25, 48, 65, 97, 136, 157, 200, 201, 227, 251, 265, 307, 350, 389, 409, 465, 545, 555, 645, 680, 699, 723, 738, 767, 790, 823, 840, 857, 889, 897, 917, 926, 937, 949, 967, 973, 991, 1022, 1037, 1042, 1110, 1126, 1143, 1204, 1205, 1229, 1252, 1254, 1260, 1272, 1285, 1304, 1315, 1324, 1332, 1385, 1436, 1465, 1468, 1477, 1479, 1485, 1492, 1517, 1537, 1603, 1648, 3028, 3030, 3053, 3061, 3064, 3068, 3114, 3115, 3116, 3122, 3129, 3129, 3135, 3160, 3166, 3177, 3182
Zero-point energy: 161.9 kcal/mol
Entropy at 298.15 K (vibrations below 60 cm^-1 counted as 60): 485.8 J/(mol K)
Rotational constants (GHz): 2.257, 0.284, 0.282

CP(C)c1ccc([SiH3])cc1, C8H13PSi:

Frequencies (harmonic, cm-1): 12, 34, 68, 131, 151, 195, 204, 212, 252, 294, 302, 364, 395, 485, 505, 638, 656, 666, 690, 724, 748, 752, 820, 836, 868, 890, 916, 943, 957, 968, 972, 979, 996, 1040, 1105, 1126, 1153, 1215, 1283, 1316, 1326, 1337, 1408, 1465, 1468, 1476, 1479, 1525, 1581, 1633, 2246, 2251, 2257, 3030, 3032, 3117, 3117, 3130, 3130, 3159, 3163, 3177, 3183
Zero-point energy: 113.7 kcal/mol
Entropy at 298.15 K (vibrations below 60 cm^-1 counted as 60): 457.1 J/(mol K)
Rotational constants (GHz): 2.762, 0.436, 0.419

CS(=O)(=O)Oc1ccc(C(=O)O)cc1, C8H8O5S:

Frequencies (harmonic, cm-1): 28, 49, 61, 86, 142, 190, 216, 268, 275, 302, 346, 391, 422, 440, 486, 509, 533, 546, 598, 626, 644, 697, 720, 775, 787, 818, 847, 876, 896, 985, 988, 991, 998, 1037, 1110, 1124, 1179, 1209, 1219, 1240, 1323, 1334, 1364, 1393, 1434, 1444, 1465, 1470, 1543, 1634, 1653, 1801, 3068, 3172, 3184, 3204, 3219, 3221, 3237, 3778
Zero-point energy: 99.5 kcal/mol
Entropy at 298.15 K (vibrations below 60 cm^-1 counted as 60): 472.8 J/(mol K)
Rotational constants (GHz): 1.950, 0.280, 0.264